**Geometry (computed, isolated molecules, Å, at the energy minimum)**

46
C16H22N4O4
H 1.25 0.99 -3.11
H -2.74 -0.56 -2.69
H 2.71 -2.86 1.84
C -3.52 0.13 -0.81
C 1.24 -0.71 -1.78
C -0.55 0.97 -1.84
C 2.24 -1.93 1.57
H -0.15 -2.37 -1.50
C -0.09 1.74 2.79
C 3.07 -0.69 2.02
H -1.12 -1.84 1.81
O -3.32 -0.01 0.58
H -1.18 3.81 -2.18
H -0.30 -1.48 -3.03
C 0.98 0.76 -2.08
N 2.18 1.63 2.44
N 1.08 2.36 2.69
H -3.46 1.19 -1.10
C -0.10 -1.38 -1.96
H -4.53 -0.21 -1.02
H -1.02 1.21 -2.80
H -0.92 -0.42 -0.26
C -0.81 2.14 -0.92
C 0.76 -0.28 2.45
H 0.95 -2.19 3.29
H -2.71 -1.75 -1.39
H -0.42 4.22 -0.64
H -0.94 2.38 2.97
H 1.59 1.39 -1.43
H 3.63 -0.93 2.92
H -2.57 0.55 0.81
C -2.53 -0.70 -1.62
C -1.07 -0.38 -1.33
H -0.38 -3.30 1.73
N -0.26 -2.31 1.54
O -1.30 2.02 0.18
H 0.53 3.48 -1.96
O 2.22 -2.93 -0.62
H 3.77 -0.36 1.26
C -0.43 3.50 -1.45
O 1.63 -0.76 -0.38
C 2.03 -1.96 0.08
C 0.86 -1.76 2.28
C 2.01 0.33 2.32
H 2.05 -1.14 -2.37
N -0.33 0.41 2.68

Structure: CC(=O)[C@H]1C[C@@H](OC(=O)[C@H]2Cc3nncnc3[C@H]2N)C[C@@H]1CCO

33
C10H19NO2S
H -0.91 2.93 0.65
C 0.81 1.49 2.20
H 0.49 3.96 1.00
H -2.60 -0.08 0.21
H -0.75 -4.13 1.02
C -0.58 -3.73 0.03
H 3.05 1.25 0.60
N -1.04 -2.34 -0.01
O -1.56 0.02 -2.70
H -3.52 -1.27 -0.69
C -2.94 -0.36 -0.79
H 2.82 2.95 0.98
C 2.43 2.12 0.39
C 0.14 3.11 0.42
H 0.87 -0.53 -2.12
H -0.89 -2.47 -2.08
H 1.17 2.31 2.82
H -1.17 -4.31 -0.68
C 0.97 1.88 0.73
H 0.22 3.35 -0.64
H 1.87 -0.50 0.40
H -3.55 0.44 -1.22
H 1.39 0.61 2.45
O 0.42 0.87 -0.15
C 0.67 -1.20 -1.28
H 0.48 -3.84 -0.21
H 1.36 -2.04 -1.32
S -0.26 -1.37 1.19
C -1.75 -0.60 -1.67
C -0.77 -1.71 -1.30
H -0.24 1.30 2.43
C 0.84 -0.45 0.03
H 2.53 2.36 -0.67

Structure: CC(=O)[C@H]1C[C@@H](OC(C)(C)C)SN1C